Calculated conformers (gas phase, atoms numbered as in the SMILES, hydrogens last, ±0.004 eV):

CCc1cccc(C(=O)NCOC(C)=O)c1

| conformer | shape | relative energy (eV) |
| --- | --- | --- |
| 1 | C1-C2-C3-C4 -90°; C6-C7-C8-O9 159°; C7-C8-N10-C11 -174°; C8-N10-C11-O12 86°; N10-C11-O12-C13 68° | 0.000 |
| 2 | C1-C2-C3-C4 -90°; C6-C7-C8-O9 -160°; C7-C8-N10-C11 174°; C8-N10-C11-O12 -86°; N10-C11-O12-C13 -68° | 0.000 |
| 3 | C1-C2-C3-C4 89°; C6-C7-C8-O9 -20°; C7-C8-N10-C11 -173°; C8-N10-C11-O12 86°; N10-C11-O12-C13 68° | 0.004 |
| 4 | C1-C2-C3-C4 91°; C6-C7-C8-O9 20°; C7-C8-N10-C11 174°; C8-N10-C11-O12 -86°; N10-C11-O12-C13 -68° | 0.004 |
| 5 | C1-C2-C3-C4 -159°; C6-C7-C8-O9 -159°; C7-C8-N10-C11 173°; C8-N10-C11-O12 -86°; N10-C11-O12-C13 -68° | 0.034 |

CCc1cccc(C(=O)NC[N+](=O)[O-])c1

| conformer | shape | relative energy (eV) |
| --- | --- | --- |
| 1 | C1-C2-C3-C4 -97°; C6-C7-C8-O9 -159°; C7-C8-N10-C11 172°; C8-N10-C11-N12 -77°; N10-C11-N12-O13 -9° | 0.000 |
| 2 | C1-C2-C3-C4 90°; C6-C7-C8-O9 -159°; C7-C8-N10-C11 172°; C8-N10-C11-N12 -77°; N10-C11-N12-O13 -11° | 0.001 |
| 3 | C1-C2-C3-C4 89°; C6-C7-C8-O9 -21°; C7-C8-N10-C11 -172°; C8-N10-C11-N12 77°; N10-C11-N12-O13 -171° | 0.009 |
| 4 | C1-C2-C3-C4 89°; C6-C7-C8-O9 20°; C7-C8-N10-C11 172°; C8-N10-C11-N12 -77°; N10-C11-N12-O13 -11° | 0.010 |
| 5 | C1-C2-C3-C4 -92°; C6-C7-C8-O9 30°; C7-C8-N10-C11 -166°; C8-N10-C11-N12 85°; N10-C11-N12-O13 -175° | 0.023 |

CN(C)CNC(=O)c1cccc(C(C)(C)C)c1

| conformer | shape | relative energy (eV) |
| --- | --- | --- |
| 1 | C1-N2-C4-N5 -63°; N2-C4-N5-C6 -100°; C4-N5-C6-O7 1°; N5-C6-C8-C9 -25°; C11-C12-C13-C14 0° | 0.000 |
| 2 | C1-N2-C4-N5 -63°; N2-C4-N5-C6 -95°; C4-N5-C6-O7 0°; N5-C6-C8-C9 27°; C11-C12-C13-C14 0° | 0.004 |
| 3 | C1-N2-C4-N5 -64°; N2-C4-N5-C6 -97°; C4-N5-C6-O7 -3°; N5-C6-C8-C9 6°; C11-C12-C13-C14 -1° | 0.011 |
| 4 | C1-N2-C4-N5 69°; N2-C4-N5-C6 -109°; C4-N5-C6-O7 -8°; N5-C6-C8-C9 -26°; C11-C12-C13-C14 -2° | 0.029 |
| 5 | C1-N2-C4-N5 64°; N2-C4-N5-C6 -98°; C4-N5-C6-O7 -1°; N5-C6-C8-C9 157°; C11-C12-C13-C14 -155° | 0.037 |

CN(C)CNC(=O)c1cccc(C(F)(F)F)c1

| conformer | shape | relative energy (eV) |
| --- | --- | --- |
| 1 | C1-N2-C4-N5 64°; N2-C4-N5-C6 -99°; C4-N5-C6-O7 -1°; N5-C6-C8-C9 156°; C11-C12-C13-F14 -150° | 0.000 |
| 2 | C1-N2-C4-N5 -63°; N2-C4-N5-C6 -97°; C4-N5-C6-O7 -3°; N5-C6-C8-C9 -174°; C11-C12-C13-F14 146° | 0.014 |
| 3 | C1-N2-C4-N5 63°; N2-C4-N5-C6 95°; C4-N5-C6-O7 2°; N5-C6-C8-C9 -26°; C11-C12-C13-F14 -30° | 0.022 |
| 4 | C1-N2-C4-N5 167°; N2-C4-N5-C6 111°; C4-N5-C6-O7 7°; N5-C6-C8-C9 -155°; C11-C12-C13-F14 -77° | 0.031 |
| 5 | C1-N2-C4-N5 -168°; N2-C4-N5-C6 -109°; C4-N5-C6-O7 -7°; N5-C6-C8-C9 -26°; C11-C12-C13-F14 -92° | 0.045 |

CN(C)CNC(=O)c1cccc(Cl)c1

| conformer | shape | relative energy (eV) |
| --- | --- | --- |
| 1 | C1-N2-C4-N5 63°; N2-C4-N5-C6 -99°; C4-N5-C6-O7 -2°; N5-C6-C8-C9 155° | 0.000 |
| 2 | C1-N2-C4-N5 64°; N2-C4-N5-C6 96°; C4-N5-C6-O7 1°; N5-C6-C8-C9 158° | 0.005 |
| 3 | C1-N2-C4-N5 -71°; N2-C4-N5-C6 109°; C4-N5-C6-O7 7°; N5-C6-C8-C9 -154° | 0.030 |
| 4 | C1-N2-C4-N5 -167°; N2-C4-N5-C6 -110°; C4-N5-C6-O7 -7°; N5-C6-C8-C9 -27° | 0.033 |

CN(C)CNC(=O)c1cccc(F)c1

| conformer | shape | relative energy (eV) |
| --- | --- | --- |
| 1 | C1-N2-C4-N5 64°; N2-C4-N5-C6 -100°; C4-N5-C6-O7 0°; N5-C6-C8-C9 -25° | 0.000 |
| 2 | C1-N2-C4-N5 -63°; N2-C4-N5-C6 -96°; C4-N5-C6-O7 -4°; N5-C6-C8-C9 -160° | 0.009 |
| 3 | C1-N2-C4-N5 168°; N2-C4-N5-C6 109°; C4-N5-C6-O7 7°; N5-C6-C8-C9 27° | 0.026 |
| 4 | C1-N2-C4-N5 70°; N2-C4-N5-C6 -113°; C4-N5-C6-O7 -7°; N5-C6-C8-C9 155° | 0.034 |